# Geometry, calculated (isolated molecules, Å, at the energy minimum)

26
C11H13NO
C -0.267 -3.288 0.062
C 0.118 2.568 -0.343
N -0.506 -4.642 -0.197
H -0.837 -0.217 -1.265
C 0.507 -1.535 1.532
C -0.502 -0.962 -0.554
H -1.161 -2.603 -1.766
C 0.101 -0.549 0.636
H 2.160 2.154 0.430
H 0.629 1.026 1.969
H -1.762 2.010 0.716
H 0.971 -1.244 2.466
H 0.792 4.476 -0.970
H -0.572 -4.865 -1.177
H 0.646 -3.631 1.974
C 0.335 0.904 0.925
H -1.443 4.545 -0.141
C -0.715 1.901 0.470
C 1.304 1.674 -0.048
H 0.130 -5.266 0.271
H 0.085 3.505 -2.250
H 1.648 1.063 -0.882
C -0.019 3.774 -1.198
O -1.284 4.396 -1.075
C -0.684 -2.307 -0.840
C 0.328 -2.885 1.256
SMILES: Nc1ccc([C@@H]2C=C(CO)C2)cc1

36
C17H18O
C 2.096 0.161 -1.142
H 2.596 0.573 -4.971
H 4.347 -0.510 -3.597
H 0.210 1.137 -1.459
H -0.112 -0.834 0.088
H -1.568 -0.435 3.729
C 1.117 0.773 -1.928
C 0.475 -1.192 2.088
C -0.785 -1.960 2.436
C -1.890 -0.965 2.833
H 1.125 -2.049 0.266
H 1.559 0.932 0.780
H -1.113 -2.559 1.586
H 0.526 1.399 -3.890
C 1.878 -0.013 0.336
H -1.284 3.131 0.687
C -1.572 1.280 1.734
C 1.293 0.919 -3.297
O 1.140 -0.670 2.958
C -2.172 0.021 1.731
C 0.813 -1.062 0.624
H -0.568 -2.619 3.275
C 2.456 0.456 -3.906
H 4.025 -0.771 -1.163
C -3.158 0.537 -0.421
C -1.758 2.159 0.670
C 3.438 -0.152 -3.134
C -2.549 1.788 -0.411
H -3.443 -1.311 0.629
H 2.809 -0.289 0.829
H -2.795 -1.520 3.081
H -2.696 2.470 -1.237
C -2.969 -0.338 0.643
C 3.256 -0.299 -1.761
H -3.780 0.244 -1.255
H -0.948 1.568 2.570
SMILES: O=C(CCc1ccccc1)CCc1ccccc1